# Conformers of N#CC(=O)CC(F)F, computed (gas phase, atoms numbered as in the SMILES, hydrogens last, from a machine-learned potential, ±0.1 kcal/mol)

{"conformer": "1", "shape": "C2-C3-C5-C6 -171°; C3-C5-C6-F7 71°", "energy_above_the_lowest_kcal_per_mol": 0.00}
{"conformer": "2", "shape": "C2-C3-C5-C6 -53°; C3-C5-C6-F7 -61°", "energy_above_the_lowest_kcal_per_mol": 0.67}
{"conformer": "3", "shape": "C2-C3-C5-C6 -75°; C3-C5-C6-F7 -56°", "energy_above_the_lowest_kcal_per_mol": 1.71}